Bonds broken and formed, computed (gas phase, 298.15 K, bond dissociation enthalpies in kJ/mol, ±2 kJ/mol)

O=P(O)(O)OCC(O)Cl + hydrogen sulfide, S -> OC(Cl)CS + phosphoric acid, O=P(O)(O)O
Broken: C-O in O=P(O)(O)OCC(O)Cl 399, S-H in hydrogen sulfide, S 380
Formed: C-S in OC(Cl)CS 321, O-H in phosphoric acid, O=P(O)(O)O 480
ΔH = 779 - 801 = -22 kJ/mol

O=[N+]([O-])C1CCN([N+](=O)[O-])CC1 + hydrogen sulfide, S -> O=[N+]([O-])N1CCC(S)CC1 + O=[NH+][O-]
Broken: C-N in O=[N+]([O-])C1CCN([N+](=O)[O-])CC1 251, S-H in hydrogen sulfide, S 380
Formed: C-S in O=[N+]([O-])N1CCC(S)CC1 309, N-H in O=[NH+][O-] 294
ΔH = 631 - 603 = 28 kJ/mol